## Isomers (calculated, isolated molecules, 298.15 K, from a machine-learned potential, ±1.1 kJ/mol)

### C10H16OS2

| isomer | enthalpy above the lowest of these (kJ/mol) |
| --- | --- |
| C1CS[C@@H]2[C@@H]3SCCC[C@@H]3O[C@H]2C1 | 9.3 |
| C1CS[C@@H]2[C@H]3SCCC[C@@H]3O[C@H]2C1 | 0.0 |
| C1CS[C@@H]2[C@H]3SCCC[C@H]3O[C@@H]2C1 | 3.7 |
| C1CS[C@@H]2[C@@H]3SCCC[C@H]3O[C@H]2C1 | 18.7 |

### C12H19N3S

| isomer | enthalpy above the lowest of these (kJ/mol) |
| --- | --- |
| CN(c1csnn1)[C@@H]1CC[C@@H]2CCCC[C@@H]21 | 15.0 |
| CN(c1csnn1)[C@@H]1CC[C@@H]2CCCC[C@H]21 | 0.0 |
| CN(c1csnn1)[C@@H]1CC[C@H]2CCCC[C@@H]21 | 7.7 |
| CN(c1csnn1)[C@@H]1CC[C@H]2CCCC[C@H]21 | 16.8 |

### C7H17N3

| isomer | enthalpy above the lowest of these (kJ/mol) |
| --- | --- |
| CN(C)N1CC[C@@H](CN)C1 | 126.0 |
| CN(C)C1(NN)CCCC1 | 99.5 |
| CC(C)N1CCN(N)CC1 | 92.1 |
| CC(C)[C@@H](N)C1NCCN1 | 0.0 |
| CN(C)N1CCC(N)CC1 | 97.2 |